A distorted molecule, computed positions (Å), displacements from the relaxed shape (Å), forces (eV/Å, ±0.009) and work on the way back, half of force times distance (eV). Atoms in the order of the SMILES, hydrogens last

# C[S@@](=O)CC[C@H](Br)CCl

atom x y z dx dy dz Fx Fy Fz work
C1 0.663 -3.315 0.143 0.010 0.028 -0.038 -1.251 -0.019 1.217 0.030
S2 1.072 -1.785 -0.656 -0.028 0.068 0.059 1.724 -2.062 -2.066 0.155
O3 0.445 -1.922 -2.014 0.022 0.001 0.018 0.104 0.541 0.863 -0.009
C4 0.135 -0.769 0.327 0.016 -0.045 0.028 -2.370 2.402 -0.368 0.078
C5 0.182 0.681 -0.334 0.020 0.021 -0.011 -1.577 -1.743 1.179 0.041
C6 -0.629 1.687 0.529 0.001 -0.004 0.072 0.673 -0.377 -4.802 0.172
Br7 -2.471 1.282 0.441 0.068 0.032 0.022 -1.417 -0.402 -0.057 0.055
C8 -0.506 3.044 -0.141 0.010 -0.049 -0.037 1.260 1.143 5.803 0.129
Cl9 1.261 3.597 0.077 0.111 -0.109 -0.031 -1.182 -0.117 -0.365 0.054
H10 1.142 -4.150 -0.302 0.009 0.024 0.027 0.479 -0.481 -0.850 0.015
H11 0.960 -3.341 1.195 -0.057 -0.068 -0.010 -0.038 0.354 -0.011 0.011
H12 -0.440 -3.439 0.076 -0.011 0.017 -0.075 0.688 0.067 -0.036 0.002
H13 -0.905 -1.148 0.329 -0.008 -0.031 0.000 0.350 0.246 0.020 0.005
H14 0.491 -0.743 1.343 -0.056 -0.014 0.039 0.415 -0.046 0.359 0.004
H15 -0.197 0.614 -1.366 0.016 0.006 -0.020 -0.091 0.064 0.441 0.005
H16 1.198 0.964 -0.392 0.002 -0.046 -0.025 1.084 0.556 0.098 0.013
H17 -0.406 1.579 1.510 -0.040 -0.109 -0.002 1.039 0.408 2.926 0.046
H18 -0.762 3.029 -1.106 -0.025 -0.077 0.062 -0.626 -0.152 -3.720 0.102
H19 -1.139 3.773 0.422 0.035 -0.005 0.003 0.734 -0.385 -0.632 -0.013

Sum of the work: 0.894 eV. Energy above the relaxed shape: 0.875 eV